Tautomers, computed (gas phase, 298.15 K, ±0.3 to 0.7 kcal/mol):

tautomer A: tautomer B, ΔH (A to B) (kcal/mol), ΔG (A to B) (kcal/mol)
CN(CS)C(=O)CC(=O)O: CN(CS)C(=O)C=C(O)O, 7.6, 8.0
CN(CS)C(=O)CC(=O)O: CN(CS)C(O)=CC(=O)O, 5.3, 6.0
CC(=O)NC1CCCC1C(C)C: CC(O)=NC1CCCC1C(C)C, 12.5, 12.6
CC(=O)NC1CCCC1C(C)C: C=C(O)NC1CCCC1C(C)C, 24.2, 25.2
CC(=O)CC(=O)C(O)C=O: C=C(O)C=C(O)C(O)C=O, 17.7, 18.5
CC(=O)CC(=O)C(O)C=O: C=C(O)C=C(O)C(O)=CO, 20.4, 20.8
CC(=O)CC(=O)C(O)C=O: C=C(O)C=C(O)C(=O)CO, 10.7, 11.3
CC(=O)CC(=O)C(O)C=O: CC(O)=CC(O)=C(O)C=O, 2.7, 3.5
CS(=O)(=O)c1cnc(C(N)=O)cn1: CS(=O)(=O)c1cnc(C(=N)O)cn1, 12.8, 13.3
Oc1cscc1S: O=C1CSCC1=S, 14.1, 13.6
Oc1cscc1S: O=C1CSC=C1S, 0.0, -0.3
Oc1cscc1S: OC1=CSCC1=S, 5.5, 5.7
CC(=O)Oc1ccc2ccc(C#N)cc2n1: C=C(O)Oc1ccc2ccc(C#N)cc2n1, 20.1, 21.1
CC1COC(C(N)=O)C1: CC1COC(=C(N)O)C1, 25.6, 25.5
CC1COC(C(N)=O)C1: CC1COC(C(=N)O)C1, 12.5, 12.9